A relaxed molecule: calculated positions (Å); atoms in no particular order

17
C6H8O3
C 1.065 1.532 0.163
O -1.689 -1.929 1.534
C 1.403 2.748 0.894
H 1.338 -1.099 -1.636
H -2.547 -1.608 1.841
H 2.259 2.581 1.545
O -0.437 -0.438 -2.280
H 0.566 3.075 1.509
H 0.566 -1.989 0.539
C 0.785 0.537 -0.459
C -1.437 -1.292 0.379
O -2.194 -0.476 -0.086
C 0.431 -0.687 -1.195
H -0.356 -2.648 -0.812
H -1.261 -0.118 -1.895
H 1.652 3.551 0.203
C -0.145 -1.739 -0.245

SMILES: CC#C[C@H](O)CC(=O)O